Enthalpies of isomers (computed, gas phase, 298.15 K)

C4H3BrN4O2S (±0.5 kcal/mol)

isomer,relative enthalpy (kcal/mol)
N#Cc1c(Br)n[nH]c1S(N)(=O)=O,0.0
CSc1nnc([N+](=O)[O-])c(Br)n1,73.0

C7H9Cl (±0.18 kcal/mol)

isomer,relative enthalpy (kcal/mol)
C=C/C=C/C=C/CCl,0.0
C=C/C=C/C=C\CCl,1.5
C=C/C=C\C=C\CCl,1.6
C=C/C=C\C=C/CCl,3.2